**Isomers, calculated (gas phase, 298.15 K)**

C12H16N4O2 (±1.2 kJ/mol):

isomer: enthalpy above the lowest of these (kJ/mol)
O=[N+]([O-])c1cc(/C=C/[C@@H]2CCCCCN2)ncn1: 0.0
O=[N+]([O-])c1cc(/C=C\[C@@H]2CCCCCN2)ncn1: 7.7

C12H10ClN (±1 kJ/mol):

CC#C/N=C/C=C/c1ccc(Cl)cc1: 0.0
CC#C/N=C\C=C\c1ccc(Cl)cc1: 3.1
CC#C/N=C/C=C\c1ccc(Cl)cc1: 13.1
CC#C/N=C\C=C/c1ccc(Cl)cc1: 16.7

C12H15ClN2O3 (±1.2 kJ/mol):

O=C(N[C@@H]1C[C@@H](CCO)[C@H]2C[C@H]21)c1ocnc1Cl: 0.0
O=C(N[C@@H]1C[C@@H](CCO)[C@@H]2C[C@@H]21)c1ocnc1Cl: 5.6

C6H12N2O (±1.7 kJ/mol):

CNC(=O)NCC1CC1: 0.0
C=C(C)CN(C=O)CN: 9.0
NC(=O)CNCC1CC1: 21.4
C=CCCOC(=N)CN: 64.0

C6H5NO4S (±2 kJ/mol):

CC(=O)Oc1csc(C(=O)O)n1: 0.0
CC(=O)Oc1nc(C(=O)O)cs1: 5.1
COC(=O)c1nc(C(=O)O)cs1: 9.2
COC(=O)c1sncc1C(=O)O: 19.6

C14H18N5O2P (±1.3 kJ/mol):

C#CC[P@@](C)c1ncnnc1/N=N/[C@@H]1[C@@H](C=O)CC[C@H]1OC: 0.0
C#CC[P@@](C)c1ncnnc1/N=N/[C@H]1[C@H](C=O)CC[C@@H]1OC: 0.4
C#CC[P@@](C)c1ncnnc1/N=N/[C@@H]1[C@H](C=O)CC[C@@H]1OC: 9.0